Computed proton affinities (isolated molecules, 298.15 K, from a machine-learned potential, ±0.5 kcal/mol):

CCN1C=CC=CC1:

{"ion_formed": "CC[NH+]1C=CC=CC1", "atom": "N", "proton_affinity_kcal_per_mol": 221.9}

CN1C=CC=CC1:

{"ion_formed": "C[NH+]1C=CC=CC1", "atom": "N", "proton_affinity_kcal_per_mol": 219.5}

COC(=O)N1C=CC=CC1:

{"ion_formed": "COC(=[OH+])N1C=CC=CC1", "atom": "O", "proton_affinity_kcal_per_mol": 206.1}
{"ion_formed": "C[OH+]C(=O)N1C=CC=CC1", "atom": "O", "proton_affinity_kcal_per_mol": 180.4}